# Conformers, computed (gas phase, atoms numbered as in the SMILES, hydrogens last, ±0.4 kJ/mol)

## C#C[C@@H]1C[C@@](Cl)(N[C@@H]2CCc3oc(NO)cc3C2)[C@@H](F)O1

conformer: shape | relative energy (kJ/mol)
1: C4-C5-N7-C8 -69°; C5-N7-C8-C9 -109°; O12-C13-N14-O15 164°; C13-N14-O15-H33 120° | 0.0
2: C4-C5-N7-C8 179°; C5-N7-C8-C9 -116°; O12-C13-N14-O15 -162°; C13-N14-O15-H33 -121° | 0.5
3: C4-C5-N7-C8 -44°; C5-N7-C8-C9 -67°; O12-C13-N14-O15 164°; C13-N14-O15-H33 121° | 5.3
4: C4-C5-N7-C8 -56°; C5-N7-C8-C9 -149°; O12-C13-N14-O15 -162°; C13-N14-O15-H33 -121° | 11.4
5: C4-C5-N7-C8 -42°; C5-N7-C8-C9 -90°; O12-C13-N14-O15 162°; C13-N14-O15-H33 121° | 11.8

## CC(=O)CCOC(=O)/C=C/C(F)F

1: C1-C2-C4-C5 176°; C2-C4-C5-O6 175°; C4-C5-O6-C7 79°; C5-O6-C7-O8 -1°; O6-C7-C9-C10 178° | 0.0
2: C1-C2-C4-C5 -162°; C2-C4-C5-O6 70°; C4-C5-O6-C7 -178°; C5-O6-C7-O8 -2°; O6-C7-C9-C10 179° | 1.2
3: C1-C2-C4-C5 161°; C2-C4-C5-O6 -70°; C4-C5-O6-C7 174°; C5-O6-C7-O8 2°; O6-C7-C9-C10 180° | 1.3
4: C1-C2-C4-C5 176°; C2-C4-C5-O6 175°; C4-C5-O6-C7 79°; C5-O6-C7-O8 -1°; O6-C7-C9-C10 1° | 1.5
5: C1-C2-C4-C5 -167°; C2-C4-C5-O6 67°; C4-C5-O6-C7 79°; C5-O6-C7-O8 -1°; O6-C7-C9-C10 0° | 2.8

## Nc1ccc([C@@H]2O[C@H]2CC(=O)O)cc1

1: H15-N1-C2-C3 -27°; C4-C5-C6-O7 21°; O7-C8-C9-C10 -84°; C8-C9-C10-O11 -22°; C9-C10-O12-H23 178° | 0.0
2: H15-N1-C2-C3 -156°; C4-C5-C6-O7 22°; O7-C8-C9-C10 164°; C8-C9-C10-O11 -3°; C9-C10-O12-H23 180° | 0.6
3: H15-N1-C2-C3 -157°; C4-C5-C6-O7 22°; O7-C8-C9-C10 161°; C8-C9-C10-O11 112°; C9-C10-O12-H23 178° | 2.3
4: H15-N1-C2-C3 -27°; C4-C5-C6-O7 -37°; O7-C8-C9-C10 155°; C8-C9-C10-O11 -3°; C9-C10-O12-H23 179° | 4.7
5: H15-N1-C2-C3 -156°; C4-C5-C6-O7 126°; O7-C8-C9-C10 162°; C8-C9-C10-O11 -5°; C9-C10-O12-H23 179° | 5.3

## CO[C@H]1C[C@@H](C(=O)Nc2ccc3sncc3c2)C1

1: C1-O2-C3-C4 -177°; C4-C5-C6-O7 -135°; C5-C6-N8-C9 -180°; C6-N8-C9-C10 -1°; hydrogen bond N8-H···O2 1.95 Å | 0.0
2: C1-O2-C3-C4 72°; C4-C5-C6-O7 50°; C5-C6-N8-C9 179°; C6-N8-C9-C10 179° | 0.5
3: C1-O2-C3-C4 73°; C4-C5-C6-O7 53°; C5-C6-N8-C9 179°; C6-N8-C9-C10 3° | 3.4
4: C1-O2-C3-C4 -177°; C4-C5-C6-O7 -27°; C5-C6-N8-C9 179°; C6-N8-C9-C10 179° | 4.0
5: C1-O2-C3-C4 -176°; C4-C5-C6-O7 132°; C5-C6-N8-C9 -179°; C6-N8-C9-C10 2° | 5.9

## CO[C@H]1C[C@H](C(=O)Nc2ccc3sncc3c2)C1

1: C1-O2-C3-C4 76°; C4-C5-C6-O7 -22°; C5-C6-N8-C9 175°; C6-N8-C9-C10 -180° | 0.0
2: C1-O2-C3-C4 80°; C4-C5-C6-O7 -47°; C5-C6-N8-C9 179°; C6-N8-C9-C10 -178° | 2.6
3: C1-O2-C3-C4 75°; C4-C5-C6-O7 -28°; C5-C6-N8-C9 177°; C6-N8-C9-C10 4° | 2.9
4: C1-O2-C3-C4 81°; C4-C5-C6-O7 -49°; C5-C6-N8-C9 179°; C6-N8-C9-C10 5° | 5.5

## CC#CC/N=N\C

conformer: shape; relative energy (kJ/mol)
1: C3-C4-N5-N6 80°; 0.0
2: C3-C4-N5-N6 -179°; 2.3